**Calculated electron affinities of radicals (isolated molecules, 298.15 K, ±1.9 kJ/mol)**

radical,anion,electron affinity (kJ/mol)
[CH2]S(=O)C1COC1=O,[CH2-]S(=O)C1COC1=O,221.9
CS(=O)[C]1COC1=O,CS(=O)[C-]1COC1=O,275.7